**Calculated vibrations of CCCC[C@@H](CC(=O)OC)c1ccccc1, C14H20O2 (isolated molecules, harmonic)**

Vibrational wavenumbers, cm⁻¹: 9, 29, 38, 48, 64, 74, 112, 141, 160, 167, 197, 223, 232, 250, 264, 294, 367, 406, 410, 460, 490, 557, 575, 627, 635, 711, 732, 736, 762, 774, 815, 859, 904, 910, 923, 934, 981, 988, 1005, 1017, 1024, 1039, 1050, 1064, 1085, 1090, 1098, 1139, 1146, 1172, 1186, 1188, 1201, 1219, 1229, 1240, 1260, 1275, 1308, 1320, 1332, 1339, 1353, 1377, 1394, 1404, 1413, 1418, 1470, 1481, 1489, 1491, 1495, 1496, 1506, 1507, 1508, 1518, 1533, 1632, 1653, 1790, 3012, 3016, 3025, 3034, 3042, 3045, 3050, 3060, 3065, 3076, 3107, 3113, 3113, 3146, 3169, 3177, 3181, 3186, 3194, 3206
Zero-point energy: 197.0 kcal/mol
Entropy at 298.15 K (vibrations below 60 cm^-1 counted as 60): 557.9 J/(mol K)
Rotational constants (GHz): 0.675, 0.314, 0.245